# Electron affinities of radicals (computed, gas phase, 298.15 K, machine-learned potential, ±2 kJ/mol)

radical	anion	electron affinity (kJ/mol)
COC(=O)[CH]C(=O)N(C)CC(C)(C)C	COC(=O)[CH-]C(=O)N(C)CC(C)(C)C	249.9